Calculated dissociation curves (isolated molecules, molecules kept rigid in the shapes that they have in contact, zero with the same shapes far apart, ±0.004 eV)

[SH-] and CO, S···H

| distance (Å) | energy (eV) |
| --- | --- |
| 1.79 | -0.482 |
| 1.99 | -0.683 |
| 2.19 | -0.729 |
| 2.39 | -0.703 |
| 2.59 | -0.646 |
| 2.89 | -0.546 |
| 3.19 | -0.453 |
| 3.69 | -0.330 |
| 4.19 | -0.245 |
| 5.19 | -0.144 |
| 6.19 | -0.094 |
| 8.19 | -0.051 |

CCO and CSSC, H···S

| distance (Å) | energy (eV) |
| --- | --- |
| 2.06 | -0.107 |
| 2.26 | -0.210 |
| 2.46 | -0.234 |
| 2.66 | -0.221 |
| 2.86 | -0.194 |
| 3.16 | -0.149 |
| 3.46 | -0.111 |
| 3.96 | -0.066 |
| 4.46 | -0.040 |
| 5.46 | -0.016 |
| 6.46 | -0.008 |
| 8.46 | -0.002 |

O=C=NCBr and c1ccsc1, Br···C

| distance (Å) | energy (eV) |
| --- | --- |
| 3.41 | -0.138 |
| 3.61 | -0.233 |
| 3.81 | -0.256 |
| 4.01 | -0.243 |
| 4.21 | -0.215 |
| 4.51 | -0.169 |
| 4.81 | -0.129 |
| 5.31 | -0.081 |
| 5.81 | -0.051 |
| 6.81 | -0.023 |
| 7.81 | -0.011 |
| 9.81 | -0.004 |

[C-]#[N+]CC(F)F and ClC(Cl)Cl, C···Cl

| distance (Å) | energy (eV) |
| --- | --- |
| 3.34 | -0.112 |
| 3.54 | -0.161 |
| 3.74 | -0.173 |
| 3.94 | -0.166 |
| 4.14 | -0.150 |
| 4.44 | -0.122 |
| 4.74 | -0.096 |
| 5.24 | -0.064 |
| 5.74 | -0.043 |
| 6.74 | -0.020 |
| 7.74 | -0.011 |
| 9.74 | -0.004 |

C/N=C(/C)C=O and Clc1ccccc1, C···Cl

| distance (Å) | energy (eV) |
| --- | --- |
| 2.97 | -0.138 |
| 3.17 | -0.227 |
| 3.37 | -0.248 |
| 3.57 | -0.235 |
| 3.77 | -0.210 |
| 4.07 | -0.166 |
| 4.37 | -0.128 |
| 4.87 | -0.080 |
| 5.37 | -0.051 |
| 6.37 | -0.024 |
| 7.37 | -0.013 |
| 9.37 | -0.005 |

C=CCCC[SiH3] and C1CO1, Si···C

| distance (Å) | energy (eV) |
| --- | --- |
| 3.64 | -0.070 |
| 3.84 | -0.130 |
| 4.04 | -0.145 |
| 4.24 | -0.138 |
| 4.44 | -0.122 |
| 4.74 | -0.097 |
| 5.04 | -0.074 |
| 5.54 | -0.047 |
| 6.04 | -0.030 |
| 7.04 | -0.013 |
| 8.04 | -0.007 |
| 10.04 | -0.002 |